## Calculated conformers (isolated molecules, atoms numbered as in the SMILES, hydrogens last, from a machine-learned potential, ±0.1 kcal/mol)

### CO[C@H]1CN[C@@H](C(F)F)[C@@H]([N+](=O)[O-])C1

conformer: shape | energy above the lowest (kcal/mol)
1: C1-O2-C3-C4 165°; N5-C6-C7-F8 -78°; C6-C10-N11-O12 -5°; O2 on C3 axial; C7 on C6 equatorial; N11 on C10 axial | 0.00
2: C1-O2-C3-C4 168°; N5-C6-C7-F8 66°; C6-C10-N11-O12 128°; O2 on C3 equatorial; C7 on C6 axial; N11 on C10 equatorial | 3.68
3: C1-O2-C3-C4 74°; N5-C6-C7-F8 -175°; C6-C10-N11-O12 -164°; O2 on C3 axial; C7 on C6 equatorial; N11 on C10 axial; hydrogen bond N5-H···O13 2.24 Å | 4.64
4: C1-O2-C3-C4 168°; N5-C6-C7-F8 -172°; C6-C10-N11-O12 114°; O2 on C3 equatorial; C7 on C6 axial; N11 on C10 equatorial | 5.39
5: C1-O2-C3-C4 74°; N5-C6-C7-F8 -171°; C6-C10-N11-O12 -67°; O2 on C3 equatorial; C7 on C6 axial; N11 on C10 equatorial | 5.77

### N=C(F)CCCl

1: N1-C2-C4-C5 5°; C2-C4-C5-Cl6 -69° | 0.00
2: N1-C2-C4-C5 -121°; C2-C4-C5-Cl6 65° | 0.16
3: N1-C2-C4-C5 -120°; C2-C4-C5-Cl6 180° | 0.50

### CN[C@H](NC(C)=O)C(C)(C)n1nncc1/C(=N/O)OC

1: C1-N2-C3-N4 -66°; N2-C3-N4-C5 121°; C3-N4-C5-C6 -179°; N2-C3-C8-C9 -60°; C3-C8-N11-N12 22°; hydrogen bond N4-H···N12 2.25 Å | 0.00
2: C1-N2-C3-N4 -65°; N2-C3-N4-C5 118°; C3-N4-C5-C6 -176°; N2-C3-C8-C9 -46°; C3-C8-N11-N12 -21°; hydrogen bond N2-H···N12 2.23 Å | 1.37
3: C1-N2-C3-N4 -67°; N2-C3-N4-C5 124°; C3-N4-C5-C6 -177°; N2-C3-C8-C9 174°; C3-C8-N11-N12 111°; hydrogen bond O18-H···O7 2.03 Å | 1.54
4: C1-N2-C3-N4 -83°; N2-C3-N4-C5 132°; C3-N4-C5-C6 -168°; N2-C3-C8-C9 178°; C3-C8-N11-N12 -73° | 4.61
5: C1-N2-C3-N4 -137°; N2-C3-N4-C5 121°; C3-N4-C5-C6 -170°; N2-C3-C8-C9 -48°; C3-C8-N11-N12 -25°; hydrogen bond N2-H···N12 2.24 Å | 5.29